Calculated electron affinities of radicals (gas phase, 298.15 K, machine-learned potential, ±0.5 kcal/mol)

radical: anion | electron affinity (kcal/mol)
[O]CCc1ccoc1: [O-]CCc1ccoc1 | 47.7
[O]CCc1ccsc1F: [O-]CCc1ccsc1F | 51.4
[O]CCc1cnccn1: [O-]CCc1cnccn1 | 52.7
[O]CCc1cnoc1: [O-]CCc1cnoc1 | 54.5
[O]CCc1ccnc2ccccc12: [O-]CCc1ccnc2ccccc12 | 54.9
[O]CCc1cncc(S)n1: [O-]CCc1cncc(S)n1 | 55.0
[O]CCc1ccncc1CNC1CCCCC1: [O-]CCc1ccncc1CNC1CCCCC1 | 56.4
[O]CCc1cncc(C(F)F)n1: [O-]CCc1cncc(C(F)F)n1 | 58.2
[O]CCc1cnno1: [O-]CCc1cnno1 | 59.5
[O]CCc1cnncn1: [O-]CCc1cnncn1 | 59.9
[O]CCc1ccns1: [O-]CCc1ccns1 | 60.0
[O]CCc1ccnnn1: [O-]CCc1ccnnn1 | 60.8
OCCc1cncc([S])n1: OCCc1cncc([S-])n1 | 72.4